Conformers of C[S@@](=O)C1(C)OCCO1 (computed, isolated molecules, atoms numbered as in the SMILES, hydrogens last, ±0.004 eV)

| conformer | shape | energy above the lowest (eV) |
| --- | --- | --- |
| 1 | C1-S2-C4-C5 66° | 0.000 |
| 2 | C1-S2-C4-C5 -66° | 0.045 |
| 3 | C1-S2-C4-C5 -171° | 0.156 |